Bond dissociation enthalpies, computed (gas phase, 298.15 K, ±0.6 kcal/mol)

O=[N+]([O-])NC1CC(c2ccccc2)CO1

bond: radicals formed; bond dissociation enthalpy (kcal/mol)
C-N: [NH][N+](=O)[O-] + [CH]1CC(c2ccccc2)CO1; 90.5
C-C: O=[N+]([O-])NC1C[CH]CO1 + [c]1ccccc1 (phenyl radical); 101.4
N-H: O=[N+]([O-])[N]C1CC(c2ccccc2)CO1 + [H] (hydrogen atom); 101.5
C-H: O=[N+]([O-])N[C]1CC(c2ccccc2)CO1 + [H] (hydrogen atom); 93.5
C-H: O=[N+]([O-])NC1[CH]C(c2ccccc2)CO1 + [H] (hydrogen atom); 99.8
C-H: O=[N+]([O-])NC1C[C](c2ccccc2)CO1 + [H] (hydrogen atom); 86.4
C-H: O=[N+]([O-])NC1CC(c2[c]cccc2)CO1 + [H] (hydrogen atom); 112.4
C-H: O=[N+]([O-])NC1CC(c2c[c]ccc2)CO1 + [H] (hydrogen atom); 113.0
C-H: O=[N+]([O-])NC1CC(c2cc[c]cc2)CO1 + [H] (hydrogen atom); 113.3
C-H: O=[N+]([O-])NC1CC(c2ccccc2)[CH]O1 + [H] (hydrogen atom); 95.3
N-N: O=[N+][O-] + [NH]C1CC(c2ccccc2)CO1; 50.6

CSCN=CCc1ccccc1

C-S: [CH3] (methyl radical) + [S]CN=CCc1ccccc1; 75.1
C-S: C[S] + [CH2]N=CCc1ccccc1; 62.5
C-N: [CH2]SC + [N]=CCc1ccccc1; 68.6
C-C: [CH]=NCSC + [CH2]c1ccccc1 (benzyl radical); 79.8
C-C: [CH2]C=NCSC + [c]1ccccc1 (phenyl radical); 92.3
C-H: [CH2]SCN=CCc1ccccc1 + [H] (hydrogen atom); 94.4
C-H: CS[CH]N=CCc1ccccc1 + [H] (hydrogen atom); 83.8
C-H: CSCN=[C]Cc1ccccc1 + [H] (hydrogen atom); 97.6
C-H: CSCN=C[CH]c1ccccc1 + [H] (hydrogen atom); 82.0
C-H: CSCN=CCc1[c]cccc1 + [H] (hydrogen atom); 112.6
C-H: CSCN=CCc1c[c]ccc1 + [H] (hydrogen atom); 112.6
C-H: CSCN=CCc1cc[c]cc1 + [H] (hydrogen atom); 113.0

CC(=O)NCOC(=O)c1cccc(C(C)C)c1

C-C: [CH3] (methyl radical) + CC(C)c1cccc(C(=O)OCN[C]=O)c1; 89.2
C-N: C[C]=O (acetyl radical) + CC(C)c1cccc(C(=O)OC[NH])c1; 98.9
C-N: CC([NH])=O + [CH2]OC(=O)c1cccc(C(C)C)c1; 99.0
C-O: [CH2]NC(C)=O + CC(C)c1cccc(C([O])=O)c1; 86.6
C-O: CC(=O)NC[O] + CC(C)c1cccc([C]=O)c1; 101.5
C-C: CC(=O)NCO[C]=O + CC(C)c1c[c]ccc1; 108.7
C-C: CC(=O)NCOC(=O)c1c[c]ccc1 + C[CH]C (isopropyl radical); 101.4
C-C: C[CH]c1cccc(C(=O)OCNC(C)=O)c1 + [CH3] (methyl radical); 76.9
C-H: [CH2]C(=O)NCOC(=O)c1cccc(C(C)C)c1 + [H] (hydrogen atom); 98.3
N-H: CC(=O)[N]COC(=O)c1cccc(C(C)C)c1 + [H] (hydrogen atom); 110.8
C-H: CC(=O)N[CH]OC(=O)c1cccc(C(C)C)c1 + [H] (hydrogen atom); 98.0
C-H: CC(=O)NCOC(=O)c1[c]ccc(C(C)C)c1 + [H] (hydrogen atom); 114.9
C-H: CC(=O)NCOC(=O)c1c[c]cc(C(C)C)c1 + [H] (hydrogen atom); 112.8
C-H: CC(=O)NCOC(=O)c1cc[c]c(C(C)C)c1 + [H] (hydrogen atom); 112.1
C-H: C[C](C)c1cccc(C(=O)OCNC(C)=O)c1 + [H] (hydrogen atom); 87.0
C-H: [CH2]C(C)c1cccc(C(=O)OCNC(C)=O)c1 + [H] (hydrogen atom); 101.6
C-H: CC(=O)NCOC(=O)c1[c]c(C(C)C)ccc1 + [H] (hydrogen atom); 113.2

C#CCC=CCC(N)=O

C-C: [C]#C + [CH2]C=CCC(N)=O; 110.1
C-C: C#C[CH2] + [CH]=CCC(N)=O; 90.6
C-C: [CH]=CCC#C + [CH2]C(N)=O; 99.0
C-C: C#CCC=C[CH2] + N[C]=O; 73.3
C-N: C#CCC=CC[C]=O + [NH2] (amino radical); 99.3
C-H: [C]#CCC=CCC(N)=O + [H] (hydrogen atom); 133.6
C-H: C#C[CH]C=CCC(N)=O + [H] (hydrogen atom); 78.8
C-H: C#CC[C]=CCC(N)=O + [H] (hydrogen atom); 109.9
C-H: C#CCC=[C]CC(N)=O + [H] (hydrogen atom); 109.1
C-H: C#CCC=C[CH]C(N)=O + [H] (hydrogen atom); 84.1
N-H: C#CCC=CCC([NH])=O + [H] (hydrogen atom); 113.0